Bond strengths, calculated (gas phase, 298.15 K, some bonds left out, from a machine-learned potential, ±0.5 kcal/mol)

**NCNC(=O)CC1CC1**

bond	radicals formed	bond dissociation enthalpy (kcal/mol)
C-N	[NH2] + [CH2]NC(=O)CC1CC1	82.7
C-C	NCN[C]=O + [CH2]C1CC1	85.2
C-H	NCNC(=O)[CH]C1CC1 + [H]	91.2
C-H	N[CH]NC(=O)CC1CC1 + [H]	91.5
C-N	[CH2]N + [NH]C(=O)CC1CC1	92.9
C-C	[CH2]C(=O)NCN + [CH]1CC1	95.4
C-N	[NH]CN + O=[C]CC1CC1	97.3
N-H	[NH]CNC(=O)CC1CC1 + [H]	102.7
C-H	NCNC(=O)C[C]1CC1 + [H]	106.1
N-H	NC[N]C(=O)CC1CC1 + [H]	108.8
C-H	NCNC(=O)CC1[CH]C1 + [H]	109.0

**O=C1CCCCN1S**

bond	radicals formed	bond dissociation enthalpy (kcal/mol)
N-S	O=C1CCCC[N]1 + [SH]	68.6
S-H	O=C1CCCCN1[S] + [H]	75.7
C-H	O=C1CCC[CH]N1S + [H]	92.0
C-H	O=C1[CH]CCCN1S + [H]	93.2
C-H	O=C1C[CH]CCN1S + [H]	99.2
C-H	O=C1CC[CH]CN1S + [H]	99.3

**NN1C=CCC1**

bond	radicals formed	bond dissociation enthalpy (kcal/mol)
N-N	[NH2] + C1=C[N]CC1	48.0
N-H	[NH]N1C=CCC1 + [H]	79.3
C-H	NN1C=C[CH]C1 + [H]	82.5
C-H	NN1[CH]CC=C1 + [H]	91.3
C-H	NN1[C]=CCC1 + [H]	112.6
C-H	NN1C=[C]CC1 + [H]	116.6

**C#CCC(C)O[N+](=O)[O-]**

bond	radicals formed	bond dissociation enthalpy (kcal/mol)
N-O	C#CCC(C)[O] + O=[N+][O-]	41.8
C-O	C#CC[CH]C + [O][N+](=O)[O-]	84.5
C-H	C#C[CH]C(C)O[N+](=O)[O-] + [H]	90.3
C-H	C#CCC([CH2])O[N+](=O)[O-] + [H]	103.5
C-C	[C]#C + [CH2]C(C)O[N+](=O)[O-]	125.4
C-H	[C]#CCC(C)O[N+](=O)[O-] + [H]	133.6

**OCCc1csnn1**

bond	radicals formed	bond dissociation enthalpy (kcal/mol)
C-C	[CH2]O + [CH2]c1csnn1	78.5
C-H	OC[CH]c1csnn1 + [H]	91.4
C-H	O[CH]Cc1csnn1 + [H]	94.4
C-O	[OH] + [CH2]Cc1csnn1	96.6
O-H	[O]CCc1csnn1 + [H]	106.6
C-C	[CH2]CO + [c]1csnn1	110.6
C-H	OCCc1[c]snn1 + [H]	119.1

**CC(C)(CS)S(C)(=O)=O**

bond	radicals formed	bond dissociation enthalpy (kcal/mol)
C-S	C[C](C)CS + C[S](=O)=O	67.7
C-S	CC(C)(CS)[S](=O)=O + [CH3]	69.1
C-S	[CH2]C(C)(C)S(C)(=O)=O + [SH]	73.1
C-C	C[C](C)S(C)(=O)=O + [CH2]S	80.2
C-C	[CH3] + C[C](CS)S(C)(=O)=O	85.5
S-H	CC(C)(C[S])S(C)(=O)=O + [H]	86.4
C-H	CC(C)([CH]S)S(C)(=O)=O + [H]	91.0
C-H	[CH2]C(C)(CS)S(C)(=O)=O + [H]	101.3
C-H	[CH2]S(=O)(=O)C(C)(C)CS + [H]	104.2

**C=CCN1C=CCC1**

bond	radicals formed	bond dissociation enthalpy (kcal/mol)
C-N	[CH2]C=C + C1=C[N]CC1	51.2
C-H	C=C[CH]N1C=CCC1 + [H]	79.0
C-H	C=CCN1C=C[CH]C1 + [H]	81.4
C-H	C=CCN1[CH]CC=C1 + [H]	90.3
C-C	[CH]=C + [CH2]N1C=CCC1	91.5
C-H	C=[C]CN1C=CCC1 + [H]	109.3
C-H	[CH]=CCN1C=CCC1 + [H]	111.3
C-H	C=CCN1[C]=CCC1 + [H]	115.1
C-H	C=CCN1C=[C]CC1 + [H]	116.7